Electron affinities of radicals, computed (isolated molecules, 298.15 K, ±0.6 kcal/mol):

{"radical": "CC(=O)NCOC(=O)O[CH]S(C)=O", "anion": "CC(=O)NCOC(=O)O[CH-]S(C)=O", "electron_affinity_kcal_per_mol": 45.2}
{"radical": "CC(=O)[CH]OC(=O)OCc1cccs1", "anion": "CC(=O)[CH-]OC(=O)OCc1cccs1", "electron_affinity_kcal_per_mol": 47.9}
{"radical": "[CH2]C(=O)OCOC(=O)OCC(C)(C)C", "anion": "[CH2-]C(=O)OCOC(=O)OCC(C)(C)C", "electron_affinity_kcal_per_mol": 50.6}
{"radical": "[CH2]C(=O)OCOC(=O)OC[Si](C)(C)C", "anion": "[CH2-]C(=O)OCOC(=O)OC[Si](C)(C)C", "electron_affinity_kcal_per_mol": 51.1}
{"radical": "[CH2]C(=O)OCOC(=O)OCCC(=O)O", "anion": "[CH2-]C(=O)OCOC(=O)OCCC(=O)O", "electron_affinity_kcal_per_mol": 51.7}
{"radical": "[CH2]C(=O)NCOC(=O)OCS(C)=O", "anion": "[CH2-]C(=O)NCOC(=O)OCS(C)=O", "electron_affinity_kcal_per_mol": 53.9}
{"radical": "[CH2]C(=O)COC(=O)OCc1cccs1", "anion": "[CH2-]C(=O)COC(=O)OCc1cccs1", "electron_affinity_kcal_per_mol": 54.2}
{"radical": "[CH2]S(=O)COC(=O)OCNC(C)=O", "anion": "[CH2-]S(=O)COC(=O)OCNC(C)=O", "electron_affinity_kcal_per_mol": 62.5}
{"radical": "CC(=O)[N]COC(=O)OCS(C)=O", "anion": "CC(=O)[N-]COC(=O)OCS(C)=O", "electron_affinity_kcal_per_mol": 82.9}
{"radical": "CC(=O)OCOC(=O)OCCC([O])=O", "anion": "CC(=O)OCOC(=O)OCCC(=O)[O-]", "electron_affinity_kcal_per_mol": 91.7}